Computed effects of one substituent (gas phase, 298.15 K, ±0.02 eV):

**Bond dissociation enthalpy**

substituent: molecule, product, bond dissociation enthalpy (eV)
dimethylphosphino: Cc1ccc(COCP(C)C)cc1, [CH2]c1ccc(C)cc1 + CP(C)C[O], 2.852
cyclopropyl: Cc1ccc(COCC2CC2)cc1, [CH2]c1ccc(C)cc1 + [O]CC1CC1, 3.148
H: COCc1ccc(C)cc1, C[O] + [CH2]c1ccc(C)cc1, 3.151
trifluoromethoxy: Cc1ccc(COCOC(F)(F)F)cc1, [CH2]c1ccc(C)cc1 + [O]COC(F)(F)F, 3.203
trifluoromethyl: Cc1ccc(COCC(F)(F)F)cc1, [CH2]c1ccc(C)cc1 + [O]CC(F)(F)F, 3.214
benzyl: Cc1ccc(COCCc2ccccc2)cc1, [CH2]c1ccc(C)cc1 + [O]CCc1ccccc1, 3.228

**Deprotonation enthalpy**

substituent: molecule, product, deprotonation enthalpy (eV)
nitro: CN(CC=O)C(=O)C[N+](=O)[O-], CN(CC=O)C(=O)[CH-][N+](=O)[O-], 14.373
carboxy: CN(CC=O)C(=O)CC(=O)O, CN(CC=O)C(=O)[CH-]C(=O)O, 14.525
formyl: CN(CC=O)C(=O)CC=O, CN(CC=O)C(=O)[CH-]C=O, 14.641
cyano: CN(CC=O)C(=O)CC#N, CN(CC=O)C(=O)[CH-]C#N, 14.727
acetyl: CC(=O)CC(=O)N(C)CC=O, CC(=O)[CH-]C(=O)N(C)CC=O, 14.799
methylsulfonyl: CN(CC=O)C(=O)CS(C)(=O)=O, CN(CC=O)C(=O)[CH-]S(C)(=O)=O, 14.853
carbamoyl: CN(CC=O)C(=O)CC(N)=O, CN(CC=O)C(=O)[CH-]C(N)=O, 14.892
methoxycarbonyl: COC(=O)CC(=O)N(C)CC=O, COC(=O)[CH-]C(=O)N(C)CC=O, 15.093
trifluoromethyl: CN(CC=O)C(=O)CC(F)(F)F, CN(CC=O)C(=O)[CH-]C(F)(F)F, 15.166
ethynyl: C#CCC(=O)N(C)CC=O, C#C[CH-]C(=O)N(C)CC=O, 15.185
phenyl: CN(CC=O)C(=O)Cc1ccccc1, CN(CC=O)C(=O)[CH-]c1ccccc1, 15.302
vinyl: C=CCC(=O)N(C)CC=O, C=C[CH-]C(=O)N(C)CC=O, 15.319
propynyl: CC#CCC(=O)N(C)CC=O, CC#C[CH-]C(=O)N(C)CC=O, 15.419
methylthio: CSCC(=O)N(C)CC=O, CS[CH-]C(=O)N(C)CC=O, 15.510
mercapto: CN(CC=O)C(=O)CS, CN(CC=O)C(=O)[CH-]S, 15.523
acetamido: CC(=O)NCC(=O)N(C)CC=O, CC(=O)N[CH-]C(=O)N(C)CC=O, 15.527
chloro: CN(CC=O)C(=O)CCl, CN(CC=O)C(=O)[CH-]Cl, 15.595
bromo: CN(CC=O)C(=O)CBr, CN(CC=O)C(=O)[CH-]Br, 15.631
hydroxymethyl: CN(CC=O)C(=O)CCO, CN(CC=O)C(=O)[CH-]CO, 15.681
acetoxy: CC(=O)OCC(=O)N(C)CC=O, CC(=O)O[CH-]C(=O)N(C)CC=O, 15.730
benzyl: CN(CC=O)C(=O)CCc1ccccc1, CN(CC=O)C(=O)[CH-]Cc1ccccc1, 15.736
aminomethyl: CN(CC=O)C(=O)CCN, CN(CC=O)C(=O)[CH-]CN, 15.766
tert-butyl: CN(CC=O)C(=O)CC(C)(C)C, CN(CC=O)C(=O)[CH-]C(C)(C)C, 15.834
cyclopropyl: CN(CC=O)C(=O)CC1CC1, CN(CC=O)C(=O)[CH-]C1CC1, 15.863
hydroxy: CN(CC=O)C(=O)CO, CN(CC=O)C(=O)[CH-]O, 15.896
fluoro: CN(CC=O)C(=O)CF, CN(CC=O)C(=O)[CH-]F, 15.917
isopropyl: CC(C)CC(=O)N(C)CC=O, CC(C)[CH-]C(=O)N(C)CC=O, 15.926
ethyl: CCCC(=O)N(C)CC=O, CC[CH-]C(=O)N(C)CC=O, 15.944
amino: CN(CC=O)C(=O)CN, CN(CC=O)C(=O)[CH-]N, 15.945
methoxy: COCC(=O)N(C)CC=O, CO[CH-]C(=O)N(C)CC=O, 15.961
dimethylamino: CN(C)CC(=O)N(C)CC=O, CN(C)[CH-]C(=O)N(C)CC=O, 15.984
methyl: CCC(=O)N(C)CC=O, C[CH-]C(=O)N(C)CC=O, 16.026
H: CC(=O)N(C)CC=O, [CH2-]C(=O)N(C)CC=O, 16.032

nitro: CC(=O)CCC(C)[N+](=O)[O-], CC(=O)CC[C-](C)[N+](=O)[O-], 15.238
formyl: CC(=O)CCC(C)C=O, CC(=O)CC[C-](C)C=O, 15.403
carboxy: CC(=O)CCC(C)C(=O)O, CC(=O)CC[C-](C)C(=O)O, 15.668
acetyl: CC(=O)CCC(C)C(C)=O, CC(=O)CC[C-](C)C(C)=O, 15.716
methoxycarbonyl: COC(=O)C(C)CCC(C)=O, COC(=O)[C-](C)CCC(C)=O, 15.929
methylsulfonyl: CC(=O)CCC(C)S(C)(=O)=O, CC(=O)CC[C-](C)S(C)(=O)=O, 16.001
carbamoyl: CC(=O)CCC(C)C(N)=O, CC(=O)CC[C-](C)C(N)=O, 16.100
cyano: CC(=O)CCC(C)C#N, CC(=O)CC[C-](C)C#N, 16.152